Distorted molecules: calculated positions (Å) and forces (eV/Å, ±0.009); atoms in the order of the SMILES, hydrogens last

CC(=O)OC[SiH2]N

Energy above the relaxed shape: 2.13 eV

atom  x (Å)  y (Å)  z (Å)  Fx (eV/Å)  Fy (eV/Å)  Fz (eV/Å)
C1    -2.43  1.46   -0.57  3.24       -4.16      0.60
C2    -1.05  0.65   -0.48  -4.72      -0.89      0.80
O3    -0.07  1.24   -0.40  5.92       3.06       0.27
O4    -1.13  -0.65  -0.41  -2.41      -2.57      0.23
C5    0.00   -1.63  -0.22  1.72       6.31       0.66
Si6   1.25   -0.74  1.11   2.01       -0.74      -5.77
N7    2.55   0.07   0.14   -0.26      -0.05      1.18
H8    -2.80  1.54   0.39   -0.74      0.39       2.00
H9    -2.14  2.31   -1.01  0.24       2.85       -1.58
H10   -2.95  0.75   -1.09  -2.25      -0.80      -1.71
H11   0.47   -1.48  -1.17  0.76       -1.14      -0.52
H12   -0.32  -2.55  0.10   -1.33      -1.95      0.21
H13   0.47   -0.04  1.96   -1.53      1.53       2.20
H14   1.95   -1.88  1.51   0.80       -1.25      1.31
H15   3.55   -0.02  0.41   -1.60      0.10       -0.22
H16   2.35   1.00   -0.24  0.14       -0.69      0.33

N#C[C@@H](Br)CC(F)F

Energy above the relaxed shape: 5.17 eV

atom  x (Å)  y (Å)  z (Å)  Fx (eV/Å)  Fy (eV/Å)  Fz (eV/Å)
N1    -2.76  0.05   1.83   -13.07     4.39       10.98
C2    -1.97  -0.20  1.19   14.34      -6.39      -13.73
C3    -0.78  -0.61  0.00   -4.11      -0.60      3.54
Br4   -1.61  -0.39  -1.77  0.32       -0.42      0.72
C5    0.04   0.52   0.33   7.59       -4.41      -0.78
C6    1.60   0.21   -0.55  -13.78     -3.54      -6.43
F7    2.29   1.08   -0.16  7.65       5.97       2.89
F8    1.80   -1.05  -0.33  2.52       -2.27      1.21
H9    -0.40  -1.69  0.23   -0.77      2.36       -0.68
H10   -0.16  1.43   -0.02  -1.47      3.81       -0.77
H11   0.67   0.37   1.23   -1.42      0.60       0.48
H12   1.15   0.23   -1.72  2.20       0.50       2.58